# Conformers, computed (gas phase, atoms numbered as in the SMILES, hydrogens last, from a machine-learned potential, ±0.004 eV)

## CC(=O)O[C@@H]1CCC[C@@H](C(C)(C)C)O1

| conformer | shape | ΔE (eV) |
| --- | --- | --- |
| 1 | C1-C2-O4-C5 -175°; C2-O4-C5-C6 -158°; C8-C9-C10-C11 -57°; O4 on C5 axial; C10 on C9 equatorial | 0.000 |
| 2 | C1-C2-O4-C5 -178°; C2-O4-C5-C6 -84°; C8-C9-C10-C11 61°; O4 on C5 axial; C10 on C9 equatorial | 0.016 |
| 3 | C1-C2-O4-C5 -177°; C2-O4-C5-C6 -80°; C8-C9-C10-C11 -55° | 0.156 |
| 4 | C1-C2-O4-C5 12°; C2-O4-C5-C6 -169°; C8-C9-C10-C11 61°; O4 on C5 axial; C10 on C9 equatorial | 0.173 |

## CC(=O)O[C@@H]1CCC[C@H](C(C)(C)C)O1

| conformer | shape | ΔE (eV) |
| --- | --- | --- |
| 1 | C1-C2-O4-C5 -175°; C2-O4-C5-C6 -160°; C8-C9-C10-C11 59°; O4 on C5 equatorial; C10 on C9 equatorial | 0.000 |
| 2 | C1-C2-O4-C5 -178°; C2-O4-C5-C6 -85°; C8-C9-C10-C11 178°; O4 on C5 equatorial; C10 on C9 equatorial | 0.046 |
| 3 | C1-C2-O4-C5 177°; C2-O4-C5-C6 63°; C8-C9-C10-C11 -63°; O4 on C5 equatorial; C10 on C9 equatorial | 0.161 |
| 4 | C1-C2-O4-C5 9°; C2-O4-C5-C6 -167°; C8-C9-C10-C11 -60°; O4 on C5 equatorial; C10 on C9 equatorial | 0.215 |
| 5 | C1-C2-O4-C5 -175°; C2-O4-C5-C6 -161°; C8-C9-C10-C11 55° | 0.219 |

## CC(=O)O[C@@H]1CCC[C@@H](C(C)=O)O1

| conformer | shape | ΔE (eV) |
| --- | --- | --- |
| 1 | C1-C2-O4-C5 -175°; C2-O4-C5-C6 -159°; C8-C9-C10-C11 168°; O4 on C5 equatorial; C10 on C9 axial | 0.000 |
| 2 | C1-C2-O4-C5 -175°; C2-O4-C5-C6 -158°; C8-C9-C10-C11 155° | 0.124 |
| 3 | C1-C2-O4-C5 -177°; C2-O4-C5-C6 -81°; C8-C9-C10-C11 155° | 0.150 |
| 4 | C1-C2-O4-C5 -178°; C2-O4-C5-C6 -81°; C8-C9-C10-C11 101° | 0.152 |
| 5 | C1-C2-O4-C5 -177°; C2-O4-C5-C6 -85°; C8-C9-C10-C11 -57°; O4 on C5 equatorial; C10 on C9 axial | 0.177 |

## CC(=O)O[C@@H]1CCC[C@H](C(C)=O)O1

| conformer | shape | ΔE (eV) |
| --- | --- | --- |
| 1 | C1-C2-O4-C5 -176°; C2-O4-C5-C6 -162°; C8-C9-C10-C11 -146°; O4 on C5 equatorial; C10 on C9 equatorial | 0.000 |
| 2 | C1-C2-O4-C5 -179°; C2-O4-C5-C6 -83°; C8-C9-C10-C11 -175°; O4 on C5 axial; C10 on C9 axial | 0.024 |
| 3 | C1-C2-O4-C5 -178°; C2-O4-C5-C6 -86°; C8-C9-C10-C11 -112°; O4 on C5 equatorial; C10 on C9 equatorial | 0.052 |
| 4 | C1-C2-O4-C5 -172°; C2-O4-C5-C6 -160°; C8-C9-C10-C11 48°; O4 on C5 axial; C10 on C9 axial | 0.139 |